# Computed proton affinity by substituent (isolated molecules, 298.15 K, machine-learned potential, ±1.8 kJ/mol)

substituent: molecule | product | proton affinity (kJ/mol)
nitro: O=[N+]([O-])c1cnn[nH]1 | O=[N+]([O-])c1c[nH+]n[nH]1 | 829
cyano: N#Cc1cnn[nH]1 | N#Cc1c[nH+]n[nH]1 | 834
trifluoromethyl: FC(F)(F)c1cnn[nH]1 | FC(F)(F)c1c[nH+]n[nH]1 | 854
methylsulfonyl: CS(=O)(=O)c1cnn[nH]1 | CS(=O)(=O)c1c[nH+]n[nH]1 | 864
formyl: O=Cc1cnn[nH]1 | O=Cc1c[nH+]n[nH]1 | 865
fluoro: Fc1cnn[nH]1 | Fc1c[nH+]n[nH]1 | 868
trifluoromethoxy: FC(F)(F)Oc1cnn[nH]1 | FC(F)(F)Oc1c[nH+]n[nH]1 | 874
cyanomethyl: N#CCc1cnn[nH]1 | N#CCc1c[nH+]n[nH]1 | 882
carbamoyl: NC(=O)c1cnn[nH]1 | NC(=O)c1c[nH+]n[nH]1 | 885
methoxycarbonyl: COC(=O)c1cnn[nH]1 | COC(=O)c1c[nH+]n[nH]1 | 888
mercapto: Sc1cnn[nH]1 | Sc1c[nH+]n[nH]1 | 889
ethynyl: C#Cc1cnn[nH]1 | C#Cc1c[nH+]n[nH]1 | 889
H: c1c[nH]nn1 | c1c[nH+]n[nH]1 | 893
fluoromethyl: FCc1cnn[nH]1 | FCc1c[nH+]n[nH]1 | 896
4-pyridyl: c1cc(-c2cnn[nH]2)ccn1 | c1cc(-c2c[nH+]n[nH]2)ccn1 | 898
hydroxy: Oc1cnn[nH]1 | Oc1c[nH+]n[nH]1 | 901
4-(trifluoromethyl)phenyl: FC(F)(F)c1ccc(-c2cnn[nH]2)cc1 | FC(F)(F)c1ccc(-c2c[nH+]n[nH]2)cc1 | 902
oxiranyl: c1nn[nH]c1C1CO1 | c1[nH+]n[nH]c1C1CO1 | 906
propynyl: CC#Cc1cnn[nH]1 | CC#Cc1c[nH+]n[nH]1 | 910
methylthio: CSc1cnn[nH]1 | CSc1c[nH+]n[nH]1 | 911
acetoxy: CC(=O)Oc1cnn[nH]1 | CC(=O)Oc1c[nH+]n[nH]1 | 912
4-chlorophenyl: Clc1ccc(-c2cnn[nH]2)cc1 | Clc1ccc(-c2c[nH+]n[nH]2)cc1 | 913
4-fluorophenyl: Fc1ccc(-c2cnn[nH]2)cc1 | Fc1ccc(-c2c[nH+]n[nH]2)cc1 | 914
propargyl: C#CCc1cnn[nH]1 | C#CCc1c[nH+]n[nH]1 | 915
methoxy: COc1cnn[nH]1 | COc1c[nH+]n[nH]1 | 915
methyl: Cc1cnn[nH]1 | Cc1c[nH+]n[nH]1 | 915
2-furyl: c1coc(-c2cnn[nH]2)c1 | c1coc(-c2c[nH+]n[nH]2)c1 | 916
2-thienyl: c1csc(-c2cnn[nH]2)c1 | c1csc(-c2c[nH+]n[nH]2)c1 | 917
hydroxymethyl: OCc1cnn[nH]1 | OCc1c[nH+]n[nH]1 | 920
ethyl: CCc1cnn[nH]1 | CCc1c[nH+]n[nH]1 | 920
allyl: C=CCc1cnn[nH]1 | C=CCc1c[nH+]n[nH]1 | 922
phenyl: c1ccc(-c2cnn[nH]2)cc1 | c1ccc(-c2c[nH+]n[nH]2)cc1 | 922
phenoxy: c1ccc(Oc2cnn[nH]2)cc1 | c1ccc(Oc2c[nH+]n[nH]2)cc1 | 924
isopropyl: CC(C)c1cnn[nH]1 | CC(C)c1c[nH+]n[nH]1 | 925
dihydroxyboryl: OB(O)c1cnn[nH]1 | OB(O)c1c[nH+]n[nH]1 | 927
2-oxopropyl: CC(=O)Cc1cnn[nH]1 | CC(=O)Cc1c[nH+]n[nH]1 | 932
benzyl: c1ccc(Cc2cnn[nH]2)cc1 | c1ccc(Cc2c[nH+]n[nH]2)cc1 | 933
4-methoxyphenyl: COc1ccc(-c2cnn[nH]2)cc1 | COc1ccc(-c2c[nH+]n[nH]2)cc1 | 935
dimethylamino: CN(C)c1cnn[nH]1 | CN(C)c1c[nH+]n[nH]1 | 943
4-aminophenyl: Nc1ccc(-c2cnn[nH]2)cc1 | Nc1ccc(-c2c[nH+]n[nH]2)cc1 | 944

nitro: O=[N+]([O-])c1cc(O)no1 | O=[N+]([O-])c1cc(O)[nH+]o1 | 789
fluoro: Oc1cc(F)on1 | Oc1cc(F)o[nH+]1 | 828
carbamoyl: NC(=O)c1cc(O)no1 | NC(=O)c1cc(O)[nH+]o1 | 839
acetyl: CC(=O)c1cc(O)no1 | CC(=O)c1cc(O)[nH+]o1 | 840
bromo: Oc1cc(Br)on1 | Oc1cc(Br)o[nH+]1 | 843
H: Oc1ccon1 | Oc1cco[nH+]1 | 850
hydroxy: Oc1cc(O)on1 | Oc1cc(O)o[nH+]1 | 863
hydroxymethyl: OCc1cc(O)no1 | OCc1cc(O)[nH+]o1 | 865
isopropyl: CC(C)c1cc(O)no1 | CC(C)c1cc(O)[nH+]o1 | 883
acetamido: CC(=O)Nc1cc(O)no1 | CC(=O)Nc1cc(O)[nH+]o1 | 887
amino: Nc1cc(O)no1 | Nc1cc(O)[nH+]o1 | 900
dimethylamino: CN(C)c1cc(O)no1 | CN(C)c1cc(O)[nH+]o1 | 925